**Dissociation curves of S/C=C/Br and O, S···O, computed (isolated molecules, molecules kept rigid in the shapes that they have in contact, zero with the same shapes far apart, machine-learned potential, ±0.1 kcal/mol)**

distance (Å)	energy (kcal/mol)
3.17	-2.7
3.37	-4.1
3.57	-4.4
3.77	-4.2
3.97	-3.8
4.27	-3.1
4.57	-2.4
5.07	-1.6
5.57	-1.1
6.57	-0.5
7.57	-0.3
9.57	-0.1